# Geometry and vibrations (calculated, isolated molecules, Å, at the energy minimum)

## O=C(N[C@]12CNCC[C@H]1[C@H]1CC[C@@H]1C2)c1ccccc1, C17H22N2O

Frequencies (harmonic, cm-1): 32, 38, 54, 82, 116, 127, 165, 191, 193, 215, 248, 303, 337, 343, 372, 382, 411, 418, 439, 469, 488, 510, 558, 574, 608, 626, 636, 686, 701, 703, 720, 725, 757, 800, 814, 829, 865, 875, 887, 898, 917, 928, 946, 951, 954, 983, 996, 1012, 1017, 1019, 1032, 1047, 1049, 1066, 1079, 1100, 1115, 1137, 1151, 1157, 1164, 1174, 1177, 1194, 1201, 1213, 1218, 1227, 1250, 1253, 1258, 1268, 1288, 1289, 1314, 1318, 1331, 1336, 1345, 1350, 1356, 1396, 1417, 1418, 1423, 1476, 1480, 1488, 1494, 1496, 1506, 1518, 1523, 1530, 1546, 1628, 1651, 1722, 2992, 2999, 3018, 3037, 3049, 3052, 3055, 3058, 3062, 3067, 3072, 3087, 3123, 3128, 3135, 3179, 3186, 3196, 3206, 3212, 3567, 3568
Zero-point energy: 9.989 eV
Entropy at 298.15 K (vibrations below 60 cm^-1 counted as 60): 539.7 J/(mol K)
Rotational constants (GHz): 0.655, 0.207, 0.180

42
O=C(N[C@]12CNCC[C@H]1[C@H]1CC[C@@H]1C2)c1ccccc1
C 3.96 -1.16 -0.94
H 1.62 -1.18 -1.54
H 1.43 -1.77 0.79
H 0.70 4.13 -0.26
H 3.96 0.72 -2.09
C -1.17 -1.17 0.14
H 0.09 0.58 -1.50
H -1.22 0.59 1.13
H 0.03 3.33 1.71
C -3.35 -2.11 -0.56
H -6.44 -1.94 0.83
H -2.82 -2.52 -1.40
C 3.45 -0.25 -2.11
C 2.90 -0.43 -0.06
H 0.67 1.25 2.50
C -4.72 -2.31 -0.40
C 1.01 0.75 -0.94
H 2.00 1.81 1.49
C 2.11 -0.23 -1.33
N 0.04 2.58 1.04
C -5.38 -1.79 0.70
H -5.27 -2.88 -1.14
H 2.37 2.40 -0.61
H 3.36 0.52 0.21
H -2.76 -0.31 2.26
C -2.64 -1.37 0.39
C 1.38 2.23 -1.03
H -5.18 -0.66 2.52
C -3.31 -0.85 1.50
H 3.69 -2.20 -1.12
C 0.35 3.09 -0.32
H 2.12 -0.67 2.00
C 0.76 0.31 0.58
H 5.00 -1.09 -0.65
H 1.43 2.53 -2.07
H -0.57 3.10 -0.90
H 3.45 -0.65 -3.11
N -0.60 -0.14 0.81
C -4.67 -1.06 1.66
C 1.84 -0.78 0.95
O -0.56 -1.91 -0.61
C 0.94 1.52 1.48

## O=C(N[C@]12NCC[C@@H]1CCCS2)c1cccnn1, C12H16N4OS

Frequencies (harmonic, cm-1): 28, 39, 72, 80, 97, 144, 164, 176, 218, 246, 291, 310, 324, 356, 377, 384, 426, 459, 473, 488, 493, 568, 624, 638, 644, 685, 705, 734, 774, 779, 826, 853, 860, 867, 884, 897, 912, 950, 969, 978, 992, 1006, 1025, 1040, 1055, 1065, 1069, 1098, 1102, 1133, 1140, 1169, 1171, 1187, 1199, 1209, 1220, 1238, 1256, 1271, 1294, 1309, 1325, 1346, 1358, 1371, 1384, 1409, 1420, 1462, 1471, 1475, 1484, 1502, 1510, 1535, 1558, 1602, 1628, 1738, 3015, 3027, 3033, 3040, 3057, 3064, 3073, 3083, 3087, 3107, 3117, 3196, 3212, 3226, 3543, 3572
Zero-point energy: 7.629 eV
Entropy at 298.15 K (vibrations below 60 cm^-1 counted as 60): 521.8 J/(mol K)
Rotational constants (GHz): 0.663, 0.260, 0.242

34
O=C(N[C@]12NCC[C@@H]1CCCS2)c1cccnn1
C 0.56 -2.22 -1.03
N 0.41 -2.54 0.25
C -0.34 1.43 -0.46
H -3.81 0.76 0.47
H -2.42 -0.31 0.57
H 0.62 1.70 -2.23
H -0.54 2.03 2.96
N 0.08 0.02 -0.35
H -2.75 0.91 2.70
C 0.33 -0.77 -1.40
H 1.01 -2.80 -3.04
N 0.50 2.18 -1.35
H 1.77 3.11 1.44
C -0.77 1.47 2.06
H -0.52 3.12 0.73
H 2.52 1.65 -0.93
H -2.67 2.45 1.85
H 1.36 -5.22 -2.31
C 1.78 2.39 -0.64
C 0.92 -4.71 -0.26
H 1.89 1.37 1.29
C 1.43 2.26 0.86
H 0.01 -0.46 0.53
H -0.38 0.46 2.23
N 0.59 -3.80 0.65
H 2.17 3.37 -0.88
C -2.29 1.43 1.86
H 1.05 -5.71 0.13
C 0.91 -3.13 -2.02
O 0.39 -0.42 -2.57
C -2.72 0.74 0.57
C -0.09 2.13 0.87
C 1.09 -4.43 -1.62
S -2.09 1.54 -0.93

## O=C(N[C@]12NCCC[C@H]1SCc1[nH]ncc12)[C@H]1CCCN1, C14H21N5OS

Frequencies (harmonic, cm-1): 22, 34, 44, 68, 76, 104, 125, 164, 168, 195, 240, 256, 265, 283, 284, 308, 335, 342, 379, 396, 412, 444, 467, 511, 516, 556, 558, 570, 625, 677, 693, 703, 720, 741, 770, 777, 792, 826, 834, 872, 889, 895, 898, 911, 924, 933, 940, 951, 961, 972, 991, 1000, 1021, 1052, 1076, 1105, 1109, 1114, 1125, 1136, 1150, 1168, 1178, 1194, 1204, 1212, 1215, 1223, 1237, 1245, 1263, 1279, 1281, 1292, 1321, 1324, 1332, 1343, 1350, 1368, 1371, 1375, 1384, 1392, 1401, 1456, 1475, 1486, 1489, 1491, 1500, 1502, 1504, 1513, 1519, 1537, 1559, 1634, 1717, 3027, 3031, 3033, 3034, 3035, 3041, 3055, 3059, 3076, 3080, 3094, 3096, 3098, 3106, 3111, 3120, 3263, 3487, 3492, 3649, 3675
Zero-point energy: 9.751 eV
Entropy at 298.15 K (vibrations below 60 cm^-1 counted as 60): 576.3 J/(mol K)
Rotational constants (GHz): 0.480, 0.189, 0.182

42
O=C(N[C@]12NCCC[C@H]1SCc1[nH]ncc12)[C@H]1CCCN1
C 0.33 0.22 -2.15
N 0.51 -0.42 0.15
N 0.90 -0.36 -4.17
H -0.14 -1.28 3.62
C 1.63 -1.27 4.61
N -0.45 1.67 -0.37
H -3.52 2.41 -1.70
C -2.82 1.81 -1.11
C 0.28 -0.49 1.47
N 1.71 0.69 -3.89
H 1.45 0.84 4.23
C -0.34 0.27 -0.81
H 1.85 1.88 -2.18
H -1.08 2.53 -2.16
H -2.06 -0.58 0.13
H -0.73 1.64 0.60
H 1.29 -0.93 -0.22
H -3.19 1.79 -0.09
C 2.49 -0.25 2.67
H -1.45 3.44 -0.70
H -0.54 -2.68 -3.59
C 1.36 1.04 -2.66
H 2.43 -2.00 4.77
H 1.73 -2.04 1.67
C 1.34 -1.22 2.28
C -2.74 0.39 -1.67
S -1.56 -2.13 -1.54
C -0.96 -1.75 -3.21
H 1.05 -1.21 5.54
C 0.06 -0.67 -3.16
C -1.72 -0.44 -0.90
H -3.71 -0.11 -1.61
N 0.76 -1.73 3.52
H -1.79 -1.46 -3.86
H 3.44 -0.76 2.57
H 3.10 0.36 4.68
H 0.99 -0.81 -5.07
O -0.69 0.04 2.01
C 2.21 0.05 4.14
H 2.51 0.64 2.04
C -1.43 2.44 -1.13
H -2.46 0.44 -2.72

## O=C(N[C@]12NCCC[C@@H]1SCc1[nH]ncc12)[C@H]1CCCN1, C14H21N5OS

Frequencies (harmonic, cm-1): 23, 33, 52, 60, 79, 107, 115, 166, 189, 201, 231, 238, 251, 270, 310, 326, 350, 363, 365, 426, 444, 465, 483, 487, 528, 540, 561, 582, 625, 670, 696, 706, 725, 758, 772, 783, 797, 824, 869, 872, 875, 887, 897, 902, 909, 926, 937, 942, 968, 972, 975, 1005, 1031, 1033, 1064, 1102, 1112, 1125, 1126, 1138, 1147, 1169, 1177, 1180, 1200, 1212, 1213, 1233, 1239, 1254, 1258, 1270, 1278, 1291, 1304, 1325, 1330, 1332, 1346, 1354, 1375, 1384, 1386, 1388, 1415, 1444, 1453, 1473, 1486, 1493, 1495, 1505, 1509, 1519, 1524, 1535, 1546, 1632, 1716, 2973, 3004, 3035, 3037, 3040, 3049, 3056, 3058, 3074, 3087, 3087, 3091, 3096, 3096, 3120, 3130, 3262, 3510, 3525, 3580, 3680
Zero-point energy: 9.748 eV
Entropy at 298.15 K (vibrations below 60 cm^-1 counted as 60): 573.8 J/(mol K)
Rotational constants (GHz): 0.409, 0.240, 0.219

42
O=C(N[C@]12NCCC[C@@H]1SCc1[nH]ncc12)[C@H]1CCCN1
C -1.98 -0.38 -1.30
N -1.63 1.53 0.15
N 2.66 -1.00 -0.53
C 2.38 0.26 -1.24
H 3.52 -1.41 1.36
C -2.18 0.19 -2.57
C -1.32 1.36 2.57
H 0.04 -0.30 2.36
H 2.57 0.19 -2.31
H -2.39 1.51 2.76
C 3.69 -0.77 0.49
H -1.25 3.15 1.37
C -2.53 -1.64 -1.39
C -1.26 0.15 -0.09
H -1.39 2.06 -0.68
H -1.88 1.16 -2.92
H -2.39 -3.69 -0.78
H 4.41 1.13 1.31
H 2.92 -1.73 -1.17
S -1.42 -2.43 0.97
O 0.51 1.67 -1.74
N -2.82 -0.64 -3.39
H 0.62 -0.90 0.05
H -0.78 1.77 3.42
H -1.41 -0.69 3.28
N -3.02 -1.75 -2.65
H 4.70 -0.96 0.11
C -1.71 -0.65 1.15
C 3.54 0.71 0.81
C 0.92 0.70 -1.11
H -3.50 -2.53 -3.06
H -3.63 -2.75 0.07
H 4.24 1.36 -1.12
N 0.19 -0.03 -0.25
H 0.15 2.10 1.18
H -2.79 -0.49 1.24
C -0.94 2.11 1.30
C 3.30 1.31 -0.58
C -1.04 -0.13 2.42
H 2.66 0.87 1.44
C -2.62 -2.71 -0.36
H 2.85 2.30 -0.57

## O=C(N[C@]12NCN[C@H]1CC[C@H]1SCC[C@H]12)n1cnc2ccccc21, C17H21N5OS

Frequencies (harmonic, cm-1): 21, 32, 37, 74, 92, 108, 124, 152, 162, 187, 212, 230, 248, 288, 291, 310, 318, 362, 376, 384, 428, 444, 463, 467, 499, 509, 546, 564, 579, 588, 627, 652, 667, 683, 698, 716, 752, 756, 772, 779, 784, 800, 819, 839, 863, 871, 882, 898, 903, 908, 912, 938, 952, 969, 972, 992, 1013, 1020, 1040, 1046, 1062, 1076, 1079, 1094, 1105, 1121, 1138, 1141, 1152, 1169, 1180, 1187, 1204, 1212, 1227, 1236, 1243, 1267, 1278, 1284, 1305, 1310, 1324, 1324, 1339, 1351, 1357, 1363, 1368, 1373, 1383, 1388, 1390, 1416, 1473, 1484, 1486, 1493, 1498, 1506, 1508, 1512, 1519, 1527, 1557, 1630, 1660, 1760, 3037, 3048, 3051, 3053, 3057, 3073, 3077, 3094, 3098, 3099, 3103, 3133, 3133, 3186, 3196, 3206, 3216, 3271, 3450, 3512, 3641
Zero-point energy: 10.254 eV
Entropy at 298.15 K (vibrations below 60 cm^-1 counted as 60): 591.0 J/(mol K)
Rotational constants (GHz): 0.459, 0.139, 0.126

45
O=C(N[C@]12NCN[C@H]1CC[C@H]1SCC[C@H]12)n1cnc2ccccc21
H 2.22 3.53 -1.58
H -0.73 2.04 3.26
H 1.00 1.83 -2.64
C 1.39 -2.93 0.03
C 1.48 3.06 -0.95
C 3.71 -4.20 0.81
C 2.46 -2.14 0.45
H -2.60 2.33 1.99
C -0.62 -1.45 -0.56
C -3.13 1.68 -0.30
C -0.51 1.55 -1.16
H -4.12 1.79 0.15
H -0.97 0.86 -1.87
H 0.60 -0.60 0.85
H -0.70 0.32 2.84
N 0.32 -4.89 -0.54
H -2.35 3.58 0.37
H 2.43 -1.06 0.45
N -0.16 -0.44 0.20
C 2.66 -4.98 0.36
H -1.45 -3.91 -1.17
H -0.05 2.58 1.12
N -0.05 1.58 1.31
S 0.04 4.17 -0.78
C -0.73 0.91 0.21
C 0.96 1.75 -1.56
N -2.29 1.36 2.00
C -0.92 1.32 2.47
H 1.58 0.91 -1.26
H -2.58 -0.18 0.61
H 2.73 -6.05 0.31
H 4.64 -4.67 1.12
C -2.52 3.05 -0.58
C 3.62 -2.80 0.84
H -3.27 1.14 -1.24
C 1.49 -4.33 -0.03
H -3.21 3.67 -1.15
C -1.19 2.92 -1.32
H -1.36 3.07 -2.39
C -2.25 0.86 0.62
H 4.46 -2.22 1.17
H 1.90 2.89 0.04
C -0.45 -3.88 -0.77
N 0.11 -2.65 -0.45
O -1.60 -1.39 -1.28

## O=C(N[C@]12NCN[C@H]1CC[C@@H]1SCC[C@@H]12)n1cnc2ccccc21, C17H21N5OS

Frequencies (harmonic, cm-1): 22, 26, 55, 71, 76, 96, 112, 122, 155, 172, 208, 228, 241, 262, 277, 281, 312, 327, 356, 405, 428, 430, 437, 473, 506, 516, 546, 576, 584, 590, 628, 635, 662, 692, 696, 722, 759, 763, 776, 778, 782, 805, 834, 848, 859, 864, 877, 883, 897, 914, 928, 941, 962, 975, 992, 996, 1004, 1022, 1028, 1040, 1043, 1063, 1092, 1095, 1107, 1131, 1136, 1150, 1156, 1166, 1177, 1198, 1202, 1216, 1229, 1234, 1238, 1242, 1250, 1276, 1302, 1306, 1319, 1325, 1336, 1343, 1346, 1359, 1364, 1380, 1387, 1395, 1397, 1403, 1444, 1464, 1482, 1487, 1489, 1498, 1506, 1515, 1524, 1549, 1561, 1635, 1660, 1762, 3009, 3036, 3038, 3038, 3045, 3051, 3068, 3072, 3081, 3085, 3098, 3109, 3128, 3187, 3201, 3214, 3243, 3249, 3549, 3550, 3557
Zero-point energy: 10.229 eV
Entropy at 298.15 K (vibrations below 60 cm^-1 counted as 60): 601.3 J/(mol K)
Rotational constants (GHz): 0.470, 0.125, 0.112

45
O=C(N[C@]12NCN[C@H]1CC[C@@H]1SCC[C@@H]12)n1cnc2ccccc21
H -1.85 0.08 1.50
H 0.81 -1.39 -0.14
H 1.42 1.72 -0.53
C -2.49 -2.30 -4.79
H 1.52 -1.39 2.08
H 3.29 -0.40 3.42
C 1.99 -0.48 1.71
C -2.47 0.12 -5.02
O -0.81 1.08 -1.10
C -1.87 0.30 -3.78
C 1.55 0.83 3.80
H -0.62 -2.90 -0.73
H -3.23 -1.24 -6.49
C -0.52 -0.09 -0.94
C -1.98 1.39 3.21
C 0.98 0.38 0.95
H -2.61 2.05 2.61
H 1.99 1.32 4.66
C 3.02 0.43 -0.20
N 1.89 1.26 0.24
C -0.00 1.19 1.80
C -1.21 0.42 2.32
C -1.00 -2.46 -1.64
S -0.72 2.40 4.07
H 3.23 1.09 2.48
C -1.59 -0.86 -3.06
H 0.93 0.01 4.19
N -1.51 -3.11 -2.63
N 0.26 -0.56 0.06
N -1.00 -1.08 -1.82
H -2.59 0.89 3.95
H -0.37 2.01 1.18
C 0.66 1.81 3.04
H -0.90 -0.45 2.89
H 3.81 -1.10 0.96
H 2.98 0.18 -1.26
H -2.71 0.99 -5.61
H -1.65 1.28 -3.38
C 2.62 0.27 2.88
N 2.91 -0.80 0.61
C -1.89 -2.14 -3.55
H -2.72 -3.28 -5.17
C -2.77 -1.15 -5.52
H 1.26 2.68 2.75
H 3.96 0.96 -0.01